Heats of reaction (computed, gas phase, 298.15 K, machine-learned potential, ±3 kJ/mol):

reaction	heat of reaction (kJ/mol)	ΔG (kJ/mol)
CC=CB(O)O + methyl formate, COC=O → COC(=O)C=CB(O)O + methane, C	-49.5	-35.7